# Bond dissociation enthalpy by substituent, calculated (gas phase, 298.15 K, ±2 kJ/mol)

substituent: molecule; product; bond dissociation enthalpy (kJ/mol)
isopropyl: CC(C)CNC(=O)NCF; CC(C)CNC(=O)[N]CF + [H]; 434
tert-butyl: CC(C)(C)CNC(=O)NCF; CC(C)(C)CNC(=O)[N]CF + [H]; 434
H: CNC(=O)NCF; CNC(=O)[N]CF + [H]; 436
cyclopropyl: O=C(NCF)NCC1CC1; O=C([N]CF)NCC1CC1 + [H]; 436
methyl: CCNC(=O)NCF; CCNC(=O)[N]CF + [H]; 436
amino: NCNC(=O)NCF; NCNC(=O)[N]CF + [H]; 436
ethyl: CCCNC(=O)NCF; CCCNC(=O)[N]CF + [H]; 436
aminomethyl: NCCNC(=O)NCF; NCCNC(=O)[N]CF + [H]; 437
phenyl: O=C(NCF)NCc1ccccc1; O=C([N]CF)NCc1ccccc1 + [H]; 437
vinyl: C=CCNC(=O)NCF; C=CCNC(=O)[N]CF + [H]; 438
benzyl: O=C(NCF)NCCc1ccccc1; O=C([N]CF)NCCc1ccccc1 + [H]; 438
ethynyl: C#CCNC(=O)NCF; C#CCNC(=O)[N]CF + [H]; 438
methylthio: CSCNC(=O)NCF; CSCNC(=O)[N]CF + [H]; 439
hydroxymethyl: O=C(NCF)NCCO; O=C([N]CF)NCCO + [H]; 439
methoxycarbonyl: COC(=O)CNC(=O)NCF; COC(=O)CNC(=O)[N]CF + [H]; 439
carbamoyl: NC(=O)CNC(=O)NCF; NC(=O)CNC(=O)[N]CF + [H]; 440
carboxy: O=C(O)CNC(=O)NCF; O=C(O)CNC(=O)[N]CF + [H]; 440
acetyl: CC(=O)CNC(=O)NCF; CC(=O)CNC(=O)[N]CF + [H]; 440
mercapto: O=C(NCF)NCS; O=C([N]CF)NCS + [H]; 441
bromo: O=C(NCF)NCBr; O=C([N]CF)NCBr + [H]; 441
formyl: O=CCNC(=O)NCF; O=CCNC(=O)[N]CF + [H]; 441
trifluoromethyl: O=C(NCF)NCC(F)(F)F; O=C([N]CF)NCC(F)(F)F + [H]; 441
cyano: N#CCNC(=O)NCF; N#CCNC(=O)[N]CF + [H]; 442
chloro: O=C(NCF)NCCl; O=C([N]CF)NCCl + [H]; 443
methoxy: COCNC(=O)NCF; COCNC(=O)[N]CF + [H]; 443
fluoro: O=C(NCF)NCF; O=C([N]CF)NCF + [H]; 444
hydroxy: O=C(NCO)NCF; O=C([N]CF)NCO + [H]; 444
dimethylamino: CN(C)CNC(=O)NCF; CN(C)CNC(=O)[N]CF + [H]; 444
acetamido: CC(=O)NCNC(=O)NCF; CC(=O)NCNC(=O)[N]CF + [H]; 445
acetoxy: CC(=O)OCNC(=O)NCF; CC(=O)OCNC(=O)[N]CF + [H]; 445
nitro: O=C(NCF)NC[N+](=O)[O-]; O=C([N]CF)NC[N+](=O)[O-] + [H]; 445
methylsulfonyl: CS(=O)(=O)CNC(=O)NCF; CS(=O)(=O)CNC(=O)[N]CF + [H]; 446

H: COCOCP(C)C; CO[CH]OCP(C)C + [H]; 408
carboxy: CP(C)COCOCC(=O)O; CP(C)CO[CH]OCC(=O)O + [H]; 409
4-pyridyl: CP(C)COCOCc1ccncc1; CP(C)CO[CH]OCc1ccncc1 + [H]; 410
fluoro: CP(C)COCOCF; CP(C)CO[CH]OCF + [H]; 412
trifluoromethyl: CP(C)COCOCC(F)(F)F; CP(C)CO[CH]OCC(F)(F)F + [H]; 412
hydroxymethyl: CP(C)COCOCCO; CP(C)CO[CH]OCCO + [H]; 414

formyl: CN(C)c1cc2cccc(C=O)c2[nH]1; CN(C)c1cc2[c]ccc(C=O)c2[nH]1 + [H]; 472
acetyl: CC(=O)c1cccc2cc(N(C)C)[nH]c12; CC(=O)c1cc[c]c2cc(N(C)C)[nH]c12 + [H]; 472
methoxycarbonyl: COC(=O)c1cccc2cc(N(C)C)[nH]c12; COC(=O)c1cc[c]c2cc(N(C)C)[nH]c12 + [H]; 472
carboxy: CN(C)c1cc2cccc(C(=O)O)c2[nH]1; CN(C)c1cc2[c]ccc(C(=O)O)c2[nH]1 + [H]; 472
H: CN(C)c1cc2ccccc2[nH]1; CN(C)c1cc2[c]cccc2[nH]1 + [H]; 472
carbamoyl: CN(C)c1cc2cccc(C(N)=O)c2[nH]1; CN(C)c1cc2[c]ccc(C(N)=O)c2[nH]1 + [H]; 473
aminomethyl: CN(C)c1cc2cccc(CN)c2[nH]1; CN(C)c1cc2[c]ccc(CN)c2[nH]1 + [H]; 473
amino: CN(C)c1cc2cccc(N)c2[nH]1; CN(C)c1cc2[c]ccc(N)c2[nH]1 + [H]; 473
mercapto: CN(C)c1cc2cccc(S)c2[nH]1; CN(C)c1cc2[c]ccc(S)c2[nH]1 + [H]; 473
hydroxymethyl: CN(C)c1cc2cccc(CO)c2[nH]1; CN(C)c1cc2[c]ccc(CO)c2[nH]1 + [H]; 473
methylsulfonyl: CN(C)c1cc2cccc(S(C)(=O)=O)c2[nH]1; CN(C)c1cc2[c]ccc(S(C)(=O)=O)c2[nH]1 + [H]; 473
methylthio: CSc1cccc2cc(N(C)C)[nH]c12; CSc1cc[c]c2cc(N(C)C)[nH]c12 + [H]; 473
cyclopropyl: CN(C)c1cc2cccc(C3CC3)c2[nH]1; CN(C)c1cc2[c]ccc(C3CC3)c2[nH]1 + [H]; 473
ethyl: CCc1cccc2cc(N(C)C)[nH]c12; CCc1cc[c]c2cc(N(C)C)[nH]c12 + [H]; 473
ethynyl: C#Cc1cccc2cc(N(C)C)[nH]c12; C#Cc1cc[c]c2cc(N(C)C)[nH]c12 + [H]; 473
isopropyl: CC(C)c1cccc2cc(N(C)C)[nH]c12; CC(C)c1cc[c]c2cc(N(C)C)[nH]c12 + [H]; 473
methyl: Cc1cccc2cc(N(C)C)[nH]c12; Cc1cc[c]c2cc(N(C)C)[nH]c12 + [H]; 473
vinyl: C=Cc1cccc2cc(N(C)C)[nH]c12; C=Cc1cc[c]c2cc(N(C)C)[nH]c12 + [H]; 473
phenyl: CN(C)c1cc2cccc(-c3ccccc3)c2[nH]1; CN(C)c1cc2[c]ccc(-c3ccccc3)c2[nH]1 + [H]; 473
tert-butyl: CN(C)c1cc2cccc(C(C)(C)C)c2[nH]1; CN(C)c1cc2[c]ccc(C(C)(C)C)c2[nH]1 + [H]; 474
trifluoromethyl: CN(C)c1cc2cccc(C(F)(F)F)c2[nH]1; CN(C)c1cc2[c]ccc(C(F)(F)F)c2[nH]1 + [H]; 474
cyano: CN(C)c1cc2cccc(C#N)c2[nH]1; CN(C)c1cc2[c]ccc(C#N)c2[nH]1 + [H]; 474
nitro: CN(C)c1cc2cccc([N+](=O)[O-])c2[nH]1; CN(C)c1cc2[c]ccc([N+](=O)[O-])c2[nH]1 + [H]; 474
dimethylamino: CN(C)c1cc2cccc(N(C)C)c2[nH]1; CN(C)c1cc2[c]ccc(N(C)C)c2[nH]1 + [H]; 475
bromo: CN(C)c1cc2cccc(Br)c2[nH]1; CN(C)c1cc2[c]ccc(Br)c2[nH]1 + [H]; 475
acetamido: CC(=O)Nc1cccc2cc(N(C)C)[nH]c12; CC(=O)Nc1cc[c]c2cc(N(C)C)[nH]c12 + [H]; 475
chloro: CN(C)c1cc2cccc(Cl)c2[nH]1; CN(C)c1cc2[c]ccc(Cl)c2[nH]1 + [H]; 475
acetoxy: CC(=O)Oc1cccc2cc(N(C)C)[nH]c12; CC(=O)Oc1cc[c]c2cc(N(C)C)[nH]c12 + [H]; 476
methoxy: COc1cccc2cc(N(C)C)[nH]c12; COc1cc[c]c2cc(N(C)C)[nH]c12 + [H]; 476
fluoro: CN(C)c1cc2cccc(F)c2[nH]1; CN(C)c1cc2[c]ccc(F)c2[nH]1 + [H]; 476
hydroxy: CN(C)c1cc2cccc(O)c2[nH]1; CN(C)c1cc2[c]ccc(O)c2[nH]1 + [H]; 477